# Heats of reaction (computed, isolated molecules, 298.15 K, from a machine-learned potential, ±3 kJ/mol)

reaction,heat of reaction (kJ/mol)
C=Cc1c[nH]c2cc(C=O)ccc12 + hydrogen bromide (Br) -> CC(Br)c1c[nH]c2cc(C=O)ccc12,-72
C=Cc1c[nH]c2cc(C=O)ccc12 + bromine (BrBr) -> O=Cc1ccc2c(C(Br)CBr)c[nH]c2c1,-115
C=Cc1c[nH]c2cc(C=O)ccc12 + hydrogen chloride (Cl) -> O=Cc1ccc2c(CCCl)c[nH]c2c1,-55
C=Cc1c[nH]c2cc(C=O)ccc12 + water (O) -> C=Cc1c[nH]c2cc(C(O)O)ccc12,-12
C=Cc1c[nH]c2cc(C=O)ccc12 + hydrogen bromide (Br) -> O=Cc1ccc2c(CCBr)c[nH]c2c1,-64
C=Cc1c[nH]c2cc(C=O)ccc12 + hydrogen ([H][H]) -> C=Cc1c[nH]c2cc(CO)ccc12,-54
C=Cc1c[nH]c2cc(C=O)ccc12 + chlorine (ClCl) -> C=Cc1c[nH]c2cc(C=O)c(Cl)cc12 + hydrogen chloride (Cl),-115
C=Cc1c[nH]c2cc(C=O)ccc12 + nitric acid (O[N+](=O)[O-]) -> C=Cc1c[nH]c2cc(C=O)cc([N+](=O)[O-])c12 + water (O),-109